Enthalpies of homolysis (computed, isolated molecules, 298.15 K, ±0.6 kcal/mol)

**ClCc1ncccc1-c1ccco1**

bond: radicals formed | enthalpy of homolysis (kcal/mol)
- C-Cl: [Cl] + [CH2]c1ncccc1-c1ccco1 | 72.6
- C-H: Cl[CH]c1ncccc1-c1ccco1 + [H] | 89.1
- C-C: [CH2]Cl + [c]1ncccc1-c1ccco1 | 95.2
- C-H: ClCc1n[c]ccc1-c1ccco1 + [H] | 107.9
- C-H: ClCc1ncc[c]c1-c1ccco1 + [H] | 113.3
- C-H: ClCc1nc[c]cc1-c1ccco1 + [H] | 113.5
- C-H: ClCc1ncccc1-c1cc[c]o1 + [H] | 119.9
- C-H: ClCc1ncccc1-c1c[c]co1 + [H] | 120.1
- C-H: ClCc1ncccc1-c1[c]cco1 + [H] | 121.0
- C-C: ClCc1[c]cccn1 + [c]1ccco1 | 127.5

**C=CCOC(=O)Cc1ccncc1**

- C-O: [CH2]C=C + [O]C(=O)Cc1ccncc1 | 74.4
- C-C: C=CCO[C]=O + [CH2]c1ccncc1 | 81.0
- C-H: C=C[CH]OC(=O)Cc1ccncc1 + [H] | 83.5
- C-H: C=CCOC(=O)[CH]c1ccncc1 + [H] | 85.8
- C-C: [CH2]C(=O)OCC=C + [c]1ccncc1 | 97.8
- C-C: [CH]=C + [CH2]OC(=O)Cc1ccncc1 | 99.7
- C-O: C=CC[O] + O=[C]Cc1ccncc1 | 100.2
- C-H: C=CCOC(=O)Cc1c[c]ncc1 + [H] | 107.3
- C-H: C=[C]COC(=O)Cc1ccncc1 + [H] | 108.5
- C-H: [CH]=CCOC(=O)Cc1ccncc1 + [H] | 111.2
- C-H: C=CCOC(=O)Cc1[c]cncc1 + [H] | 113.4

**C#CC1CCN(C(=O)O)C(=O)C1**

- C-H: C#C[C]1CCN(C(=O)O)C(=O)C1 + [H] | 86.5
- C-H: C#CC1[CH]C(=O)N(C(=O)O)CC1 + [H] | 93.9
- C-H: C#CC1C[CH]N(C(=O)O)C(=O)C1 + [H] | 94.4
- C-H: C#CC1[CH]CN(C(=O)O)C(=O)C1 + [H] | 100.5
- C-N: C#CC1CC[N]C(=O)C1 + O=[C]O | 104.7
- O-H: C#CC1CCN(C([O])=O)C(=O)C1 + [H] | 112.5
- C-O: C#CC1CCN([C]=O)C(=O)C1 + [OH] | 113.1
- C-C: [C]#C + O=C(O)N1CC[CH]CC1=O | 122.0
- C-H: [C]#CC1CCN(C(=O)O)C(=O)C1 + [H] | 133.8